## Conformers (calculated, gas phase, atoms numbered as in the SMILES, hydrogens last, ±0.4 kJ/mol)

### COC/C=C/OCCc1ccccc1

conformer: shape, relative energy (kJ/mol)
- 1: C1-O2-C3-C4 -71°; O2-C3-C4-C5 118°; C4-C5-O6-C7 1°; C5-O6-C7-C8 180°; O6-C7-C8-C9 -179°, 0.0
- 2: C1-O2-C3-C4 71°; O2-C3-C4-C5 -117°; C4-C5-O6-C7 1°; C5-O6-C7-C8 178°; O6-C7-C8-C9 -66°, 1.5
- 3: C1-O2-C3-C4 -68°; O2-C3-C4-C5 119°; C4-C5-O6-C7 1°; C5-O6-C7-C8 -178°; O6-C7-C8-C9 69°, 1.7
- 4: C1-O2-C3-C4 178°; O2-C3-C4-C5 117°; C4-C5-O6-C7 3°; C5-O6-C7-C8 178°; O6-C7-C8-C9 -67°, 3.3
- 5: C1-O2-C3-C4 71°; O2-C3-C4-C5 -117°; C4-C5-O6-C7 0°; C5-O6-C7-C8 81°; O6-C7-C8-C9 -179°, 4.2

### COC/C=C\OCCc1ccccc1

- 1: C1-O2-C3-C4 179°; O2-C3-C4-C5 127°; C4-C5-O6-C7 -150°; C5-O6-C7-C8 70°; O6-C7-C8-C9 58°, 0.0
- 2: C1-O2-C3-C4 -72°; O2-C3-C4-C5 109°; C4-C5-O6-C7 175°; C5-O6-C7-C8 167°; O6-C7-C8-C9 -65°, 4.1
- 3: C1-O2-C3-C4 -76°; O2-C3-C4-C5 -121°; C4-C5-O6-C7 150°; C5-O6-C7-C8 -74°; O6-C7-C8-C9 -58°, 6.0
- 4: C1-O2-C3-C4 71°; O2-C3-C4-C5 -108°; C4-C5-O6-C7 -164°; C5-O6-C7-C8 77°; O6-C7-C8-C9 178°, 6.2
- 5: C1-O2-C3-C4 72°; O2-C3-C4-C5 -112°; C4-C5-O6-C7 168°; C5-O6-C7-C8 176°; O6-C7-C8-C9 179°, 6.3